Computed bonds broken and formed (gas phase, 298.15 K, bond dissociation enthalpies in kcal/mol, from a machine-learned potential, ±0.6 kcal/mol)

COC(=O)c1nc(NC(C)=O)c[nH]1 + N → CON + CC(=O)Nc1c[nH]c(C=O)n1; broken O-C in COC(=O)c1nc(NC(C)=O)c[nH]1 101.3, N-H in N 107.2; formed O-N in CON 55.3, C-H in CC(=O)Nc1c[nH]c(C=O)n1 94.0; ΔH 208.5 - 149.3 = 59.2 kcal/mol